## Computed enthalpies of isomers of C7H10FN (gas phase, 298.15 K, ±0.19 kcal/mol)

isomer: relative enthalpy (kcal/mol)
CC#C/C(CCF)=N/C: 4.1
CC#C/C(CCF)=N\C: 0.0